## Computed acidities of CC(=O)OCNS(=O)(=O)CO (gas phase, 298.15 K, ±0.5 kcal/mol)

| ion formed | atom | deprotonation enthalpy (kcal/mol) |
| --- | --- | --- |
| CC(=O)OC[N-]S(=O)(=O)CO | N | 335.4 |
| CC(=O)OCNS(=O)(=O)C[O-] | O | 342.3 |
| [CH2-]C(=O)OCNS(=O)(=O)CO | C | 355.4 |
| CC(=O)OCNS(=O)(=O)[CH-]O | C | 369.2 |